Calculated geometry of C=C/C=C(\C(=C)C)C(=O)O, C8H10O2 (gas phase, Å, at the energy minimum):

Rotational constants (GHz): 1.615, 1.063, 0.715

20
C=C/C=C(\C(=C)C)C(=O)O C8H10O2
H 1.4399 -1.4161 -0.9288
H -1.4980 -0.1897 2.1239
O 1.9655 1.1040 1.8941
C 0.5855 0.0929 0.2364
C 0.5443 -0.8373 -0.7415
C 1.8275 0.2784 1.0242
H -1.5340 -0.6296 -1.3546
H -1.8700 2.4876 -0.0471
H 3.5687 -0.3252 1.2503
C -0.5556 -2.0687 -2.5359
H -1.9505 1.5217 2.1253
H -0.5995 1.9411 -1.2792
C -1.0368 1.8444 -0.2953
C -0.5538 0.9745 0.5956
H 0.3639 -2.5937 -2.7583
C -1.1278 0.8260 1.9749
O 2.8274 -0.5643 0.6810
C -0.6102 -1.1538 -1.5585
H -0.3632 1.0146 2.7261
H -1.4234 -2.3070 -3.1324